Calculated electron affinities of radicals (isolated molecules, 298.15 K, from a machine-learned potential, ±2 kJ/mol)

radical	anion	electron affinity (kJ/mol)
[CH2]S(=O)(=O)C1CCN(C(F)(F)F)C1	[CH2-]S(=O)(=O)C1CCN(C(F)(F)F)C1	252.7
CS(=O)(=O)[C]1CCN(C(F)(F)F)C1	CS(=O)(=O)[C-]1CCN(C(F)(F)F)C1	220.5
COC(=O)[C](COc1ccccc1)N=O	COC(=O)[C-](COc1ccccc1)N=O	247.3
[CH2]C(=O)C1CCC(=O)C(C#N)C1	[CH2-]C(=O)C1CCC(=O)C(C#N)C1	257.4
CC(=O)[C]1CCC(=O)C(C#N)C1	CC(=O)[C-]1CCC(=O)C(C#N)C1	228.9
CC(=O)C1C[CH]C(=O)C(C#N)C1	CC(=O)C1C[CH-]C(=O)C(C#N)C1	230.5
CC(=O)C1CCC(=O)[C](C#N)C1	CC(=O)C1CCC(=O)[C-](C#N)C1	269.0